Electron affinities of radicals, computed (isolated molecules, 298.15 K, machine-learned potential, ±2 kJ/mol)

radical: anion, electron affinity (kJ/mol)
[C]#CCC(=O)C=CCO: [C-]#CCC(=O)C=CCO, 328
C#C[CH]C(=O)C=CCO: C#C[CH-]C(=O)C=CCO, 255
C#CCC(=O)C=CC[O]: C#CCC(=O)C=CC[O-], 241